Relaxed molecules: calculated positions (Å); atoms in the order of the SMILES, hydrogens last

O=C(CF)OC(F)(F)F:

Double bond: O1=C2

Angles: O1–C2–C3 128°, O1–C2–O5 125°, C3–C2–O5 107°, C2–C3–F4 110°, C2–O5–C6 118°, O5–C6–F7 107°, O5–C6–F8 112°, O5–C6–F9 112°, F7–C6–F8 109°, F7–C6–F9 109°, F8–C6–F9 109°

atom x y z
O1 -0.844 0.443 1.335
C2 0.063 0.151 0.632
C3 1.522 0.051 1.001
F4 1.687 0.367 2.315
O5 -0.040 -0.170 -0.711
C6 -1.287 -0.152 -1.283
F7 -1.126 -0.486 -2.549
F8 -1.836 1.047 -1.225
F9 -2.100 -1.024 -0.713
H10 2.094 0.739 0.379
H11 1.866 -0.966 0.819

[N-]=[N+]=N[C@H]1CCC[C@@H]1C(N)=O:

Double bonds: N1=N2, N2=N3, C9=O11

Angles: N1–N2–N3 174°, N2–N3–C4 114°, N3–C4–C5 116°, N3–C4–C8 114°, C5–C4–C8 104°, C4–C5–C6 102°, C5–C6–C7 104°, C6–C7–C8 105°, C4–C8–C7 106°, C4–C8–C9 111°, C7–C8–C9 114°, C8–C9–N10 114°, C8–C9–O11 123°, N10–C9–O11 123°

atom x y z
N1 -1.587 -3.059 0.956
N2 -0.834 -2.247 1.203
N3 -0.020 -1.403 1.589
C4 0.494 -0.529 0.513
C5 1.047 -1.232 -0.721
C6 1.146 -0.080 -1.716
C7 -0.166 0.692 -1.516
C8 -0.563 0.454 -0.048
C9 -0.638 1.723 0.790
N10 -0.957 1.503 2.095
O11 -0.441 2.835 0.342
H12 1.295 0.032 0.994
H13 0.325 -1.972 -1.077
H14 1.989 -1.739 -0.521
H15 1.998 0.553 -1.457
H16 1.285 -0.414 -2.742
H17 -0.067 1.756 -1.714
H18 -0.938 0.296 -2.173
H19 -1.542 -0.030 0.012
H20 -0.926 0.573 2.474
H21 -0.903 2.286 2.721